Enthalpies of homolysis (calculated, gas phase, 298.15 K, some bonds left out, machine-learned potential, ±1.9 kJ/mol)

CCCC(C)O:

{"bond": "C-C", "radicals_formed": "[CH3] + [CH2]CC(C)O", "enthalpy_of_homolysis_kj_per_mol": 371}
{"bond": "C-C", "radicals_formed": "[CH2]C + [CH2]C(C)O", "enthalpy_of_homolysis_kj_per_mol": 373}
{"bond": "C-C", "radicals_formed": "[CH2]CC + C[CH]O", "enthalpy_of_homolysis_kj_per_mol": 360}
{"bond": "C-C", "radicals_formed": "CCC[CH]O + [CH3]", "enthalpy_of_homolysis_kj_per_mol": 364}
{"bond": "C-O", "radicals_formed": "C[CH]CCC + [OH]", "enthalpy_of_homolysis_kj_per_mol": 399}
{"bond": "C-H", "radicals_formed": "[CH2]CCC(C)O + [H]", "enthalpy_of_homolysis_kj_per_mol": 425}
{"bond": "C-H", "radicals_formed": "C[CH]CC(C)O + [H]", "enthalpy_of_homolysis_kj_per_mol": 409}
{"bond": "C-H", "radicals_formed": "CC[CH]C(C)O + [H]", "enthalpy_of_homolysis_kj_per_mol": 416}
{"bond": "C-H", "radicals_formed": "CCC[C](C)O + [H]", "enthalpy_of_homolysis_kj_per_mol": 394}
{"bond": "C-H", "radicals_formed": "[CH2]C(O)CCC + [H]", "enthalpy_of_homolysis_kj_per_mol": 427}
{"bond": "O-H", "radicals_formed": "CCCC(C)[O] + [H]", "enthalpy_of_homolysis_kj_per_mol": 444}

CCCC(C)ON=O:

{"bond": "C-C", "radicals_formed": "[CH3] + [CH2]CC(C)ON=O", "enthalpy_of_homolysis_kj_per_mol": 376}
{"bond": "C-C", "radicals_formed": "[CH2]C + [CH2]C(C)ON=O", "enthalpy_of_homolysis_kj_per_mol": 377}
{"bond": "C-O", "radicals_formed": "C[CH]CCC + [O]N=O", "enthalpy_of_homolysis_kj_per_mol": 258}
{"bond": "N-O", "radicals_formed": "CCCC(C)[O] + [N]=O", "enthalpy_of_homolysis_kj_per_mol": 180}
{"bond": "C-H", "radicals_formed": "[CH2]CCC(C)ON=O + [H]", "enthalpy_of_homolysis_kj_per_mol": 425}
{"bond": "C-H", "radicals_formed": "C[CH]CC(C)ON=O + [H]", "enthalpy_of_homolysis_kj_per_mol": 413}
{"bond": "C-H", "radicals_formed": "CC[CH]C(C)ON=O + [H]", "enthalpy_of_homolysis_kj_per_mol": 417}
{"bond": "C-H", "radicals_formed": "[CH2]C(CCC)ON=O + [H]", "enthalpy_of_homolysis_kj_per_mol": 432}

CCCC(C)S:

{"bond": "C-C", "radicals_formed": "[CH3] + [CH2]CC(C)S", "enthalpy_of_homolysis_kj_per_mol": 374}
{"bond": "C-C", "radicals_formed": "[CH2]C + [CH2]C(C)S", "enthalpy_of_homolysis_kj_per_mol": 367}
{"bond": "C-C", "radicals_formed": "[CH2]CC + C[CH]S", "enthalpy_of_homolysis_kj_per_mol": 348}
{"bond": "C-C", "radicals_formed": "CCC[CH]S + [CH3]", "enthalpy_of_homolysis_kj_per_mol": 350}
{"bond": "C-S", "radicals_formed": "C[CH]CCC + [SH]", "enthalpy_of_homolysis_kj_per_mol": 309}
{"bond": "C-H", "radicals_formed": "[CH2]CCC(C)S + [H]", "enthalpy_of_homolysis_kj_per_mol": 423}
{"bond": "C-H", "radicals_formed": "C[CH]CC(C)S + [H]", "enthalpy_of_homolysis_kj_per_mol": 411}
{"bond": "C-H", "radicals_formed": "CC[CH]C(C)S + [H]", "enthalpy_of_homolysis_kj_per_mol": 408}
{"bond": "C-H", "radicals_formed": "CCC[C](C)S + [H]", "enthalpy_of_homolysis_kj_per_mol": 389}
{"bond": "C-H", "radicals_formed": "[CH2]C(S)CCC + [H]", "enthalpy_of_homolysis_kj_per_mol": 421}
{"bond": "S-H", "radicals_formed": "CCCC(C)[S] + [H]", "enthalpy_of_homolysis_kj_per_mol": 366}

CCCC(C)S(C)(=O)=O:

{"bond": "C-C", "radicals_formed": "[CH3] + [CH2]CC(C)S(C)(=O)=O", "enthalpy_of_homolysis_kj_per_mol": 375}
{"bond": "C-C", "radicals_formed": "[CH2]C + [CH2]C(C)S(C)(=O)=O", "enthalpy_of_homolysis_kj_per_mol": 366}
{"bond": "C-C", "radicals_formed": "[CH2]CC + C[CH]S(C)(=O)=O", "enthalpy_of_homolysis_kj_per_mol": 374}
{"bond": "C-C", "radicals_formed": "CCC[CH]S(C)(=O)=O + [CH3]", "enthalpy_of_homolysis_kj_per_mol": 375}
{"bond": "C-S", "radicals_formed": "C[CH]CCC + C[S](=O)=O", "enthalpy_of_homolysis_kj_per_mol": 298}
{"bond": "C-S", "radicals_formed": "CCCC(C)[S](=O)=O + [CH3]", "enthalpy_of_homolysis_kj_per_mol": 294}
{"bond": "C-H", "radicals_formed": "[CH2]CCC(C)S(C)(=O)=O + [H]", "enthalpy_of_homolysis_kj_per_mol": 425}
{"bond": "C-H", "radicals_formed": "C[CH]CC(C)S(C)(=O)=O + [H]", "enthalpy_of_homolysis_kj_per_mol": 413}
{"bond": "C-H", "radicals_formed": "CC[CH]C(C)S(C)(=O)=O + [H]", "enthalpy_of_homolysis_kj_per_mol": 410}
{"bond": "C-H", "radicals_formed": "CCC[C](C)S(C)(=O)=O + [H]", "enthalpy_of_homolysis_kj_per_mol": 403}
{"bond": "C-H", "radicals_formed": "[CH2]C(CCC)S(C)(=O)=O + [H]", "enthalpy_of_homolysis_kj_per_mol": 421}
{"bond": "C-H", "radicals_formed": "[CH2]S(=O)(=O)C(C)CCC + [H]", "enthalpy_of_homolysis_kj_per_mol": 436}

CCCC(C)[N+](=O)[O-]:

{"bond": "C-C", "radicals_formed": "[CH3] + [CH2]CC(C)[N+](=O)[O-]", "enthalpy_of_homolysis_kj_per_mol": 377}
{"bond": "C-C", "radicals_formed": "[CH2]C + [CH2]C(C)[N+](=O)[O-]", "enthalpy_of_homolysis_kj_per_mol": 380}
{"bond": "C-C", "radicals_formed": "[CH2]CC + C[CH][N+](=O)[O-]", "enthalpy_of_homolysis_kj_per_mol": 365}
{"bond": "C-C", "radicals_formed": "CCC[CH][N+](=O)[O-] + [CH3]", "enthalpy_of_homolysis_kj_per_mol": 368}
{"bond": "C-H", "radicals_formed": "[CH2]CCC(C)[N+](=O)[O-] + [H]", "enthalpy_of_homolysis_kj_per_mol": 426}
{"bond": "C-H", "radicals_formed": "C[CH]CC(C)[N+](=O)[O-] + [H]", "enthalpy_of_homolysis_kj_per_mol": 414}
{"bond": "C-H", "radicals_formed": "CC[CH]C(C)[N+](=O)[O-] + [H]", "enthalpy_of_homolysis_kj_per_mol": 418}
{"bond": "C-H", "radicals_formed": "CCC[C](C)[N+](=O)[O-] + [H]", "enthalpy_of_homolysis_kj_per_mol": 393}
{"bond": "C-H", "radicals_formed": "[CH2]C(CCC)[N+](=O)[O-] + [H]", "enthalpy_of_homolysis_kj_per_mol": 432}
{"bond": "C-N", "radicals_formed": "C[CH]CCC + O=[N+][O-]", "enthalpy_of_homolysis_kj_per_mol": 265}

COC(=O)C(C)CCO:

{"bond": "C-O", "radicals_formed": "[CH3] + CC(CCO)C([O])=O", "enthalpy_of_homolysis_kj_per_mol": 368}
{"bond": "C-O", "radicals_formed": "C[O] + CC([C]=O)CCO", "enthalpy_of_homolysis_kj_per_mol": 422}
{"bond": "C-C", "radicals_formed": "CO[C]=O + C[CH]CCO", "enthalpy_of_homolysis_kj_per_mol": 390}
{"bond": "C-C", "radicals_formed": "COC(=O)[CH]CCO + [CH3]", "enthalpy_of_homolysis_kj_per_mol": 346}
{"bond": "C-C", "radicals_formed": "C[CH]C(=O)OC + [CH2]CO", "enthalpy_of_homolysis_kj_per_mol": 349}
{"bond": "C-C", "radicals_formed": "[CH2]C(C)C(=O)OC + [CH2]O", "enthalpy_of_homolysis_kj_per_mol": 369}
{"bond": "C-O", "radicals_formed": "[CH2]CC(C)C(=O)OC + [OH]", "enthalpy_of_homolysis_kj_per_mol": 399}
{"bond": "C-H", "radicals_formed": "[CH2]OC(=O)C(C)CCO + [H]", "enthalpy_of_homolysis_kj_per_mol": 417}
{"bond": "C-H", "radicals_formed": "COC(=O)[C](C)CCO + [H]", "enthalpy_of_homolysis_kj_per_mol": 377}
{"bond": "C-H", "radicals_formed": "[CH2]C(CCO)C(=O)OC + [H]", "enthalpy_of_homolysis_kj_per_mol": 427}
{"bond": "C-H", "radicals_formed": "COC(=O)C(C)[CH]CO + [H]", "enthalpy_of_homolysis_kj_per_mol": 417}
{"bond": "C-H", "radicals_formed": "COC(=O)C(C)C[CH]O + [H]", "enthalpy_of_homolysis_kj_per_mol": 390}
{"bond": "O-H", "radicals_formed": "COC(=O)C(C)CC[O] + [H]", "enthalpy_of_homolysis_kj_per_mol": 440}

COC(=O)C(C)CF:

{"bond": "C-O", "radicals_formed": "[CH3] + CC(CF)C([O])=O", "enthalpy_of_homolysis_kj_per_mol": 369}
{"bond": "C-O", "radicals_formed": "C[O] + CC([C]=O)CF", "enthalpy_of_homolysis_kj_per_mol": 421}
{"bond": "C-C", "radicals_formed": "CO[C]=O + C[CH]CF", "enthalpy_of_homolysis_kj_per_mol": 385}
{"bond": "C-C", "radicals_formed": "COC(=O)[CH]CF + [CH3]", "enthalpy_of_homolysis_kj_per_mol": 355}
{"bond": "C-C", "radicals_formed": "C[CH]C(=O)OC + [CH2]F", "enthalpy_of_homolysis_kj_per_mol": 351}
{"bond": "C-F", "radicals_formed": "[CH2]C(C)C(=O)OC + [F]", "enthalpy_of_homolysis_kj_per_mol": 472}
{"bond": "C-H", "radicals_formed": "[CH2]OC(=O)C(C)CF + [H]", "enthalpy_of_homolysis_kj_per_mol": 417}
{"bond": "C-H", "radicals_formed": "COC(=O)[C](C)CF + [H]", "enthalpy_of_homolysis_kj_per_mol": 386}
{"bond": "C-H", "radicals_formed": "[CH2]C(CF)C(=O)OC + [H]", "enthalpy_of_homolysis_kj_per_mol": 429}
{"bond": "C-H", "radicals_formed": "COC(=O)C(C)[CH]F + [H]", "enthalpy_of_homolysis_kj_per_mol": 421}

COC(=O)C(C)CSC:

{"bond": "C-O", "radicals_formed": "[CH3] + CSCC(C)C([O])=O", "enthalpy_of_homolysis_kj_per_mol": 370}
{"bond": "C-O", "radicals_formed": "C[O] + CSCC(C)[C]=O", "enthalpy_of_homolysis_kj_per_mol": 421}
{"bond": "C-C", "radicals_formed": "CO[C]=O + C[CH]CSC", "enthalpy_of_homolysis_kj_per_mol": 380}
{"bond": "C-C", "radicals_formed": "COC(=O)[CH]CSC + [CH3]", "enthalpy_of_homolysis_kj_per_mol": 343}
{"bond": "C-C", "radicals_formed": "C[CH]C(=O)OC + [CH2]SC", "enthalpy_of_homolysis_kj_per_mol": 312}
{"bond": "C-S", "radicals_formed": "[CH2]C(C)C(=O)OC + C[S]", "enthalpy_of_homolysis_kj_per_mol": 308}
{"bond": "C-S", "radicals_formed": "COC(=O)C(C)C[S] + [CH3]", "enthalpy_of_homolysis_kj_per_mol": 308}
{"bond": "C-H", "radicals_formed": "[CH2]OC(=O)C(C)CSC + [H]", "enthalpy_of_homolysis_kj_per_mol": 418}
{"bond": "C-H", "radicals_formed": "COC(=O)[C](C)CSC + [H]", "enthalpy_of_homolysis_kj_per_mol": 373}
{"bond": "C-H", "radicals_formed": "[CH2]C(CSC)C(=O)OC + [H]", "enthalpy_of_homolysis_kj_per_mol": 428}
{"bond": "C-H", "radicals_formed": "COC(=O)C(C)[CH]SC + [H]", "enthalpy_of_homolysis_kj_per_mol": 392}
{"bond": "C-H", "radicals_formed": "[CH2]SCC(C)C(=O)OC + [H]", "enthalpy_of_homolysis_kj_per_mol": 392}